## Computed reaction energies (gas phase, 298.15 K, machine-learned potential, ±3 kJ/mol)

| reaction | heat of reaction (kJ/mol) | ΔG (kJ/mol) |
| --- | --- | --- |
| O=C(CC1CCC1)ON=Cc1ccc(F)cc1 + ClCl ⇌ O=C(CC1CCC1)ON=Cc1ccc(F)cc1Cl + Cl | -115 | -113 |
| O=C(CC1CCC1)ON=Cc1ccc(F)cc1 + [H][H] ⇌ CCC(C)CC(=O)ON=Cc1ccc(F)cc1 | -147 | -115 |
| O=C(CC1CO1)ON=CBr + ClCl ⇌ O=C(CC1(Cl)CO1)ON=CBr + Cl | -127 | -121 |
| O=C(CC1CO1)ON=CBr + O ⇌ O=C(CC(O)CO)ON=CBr | -107 | -59 |
| O=C(CC1CO1)ON=CC(F)F + C ⇌ C=NOC(=O)CC1CO1 + CC(F)F | -1 | -9 |
| O=C(CC1CO1)ON=CC(F)F + [H][H] ⇌ O=C(CC1CO1)ONCC(F)F | -96 | -56 |